## Bond strengths (computed, gas phase, 298.15 K, some bonds left out, from a machine-learned potential, ±0.4 kcal/mol)

### NN=CB(O)O

bond	radicals formed	bond dissociation enthalpy (kcal/mol)
N-N	amino radical ([NH2]) + [N]=CB(O)O	63.0
C-B	[CH]=NN + O[B]O	109.8
B-O	NN=C[B]O + hydroxyl radical ([OH])	151.8
N-H	[NH]N=CB(O)O + hydrogen atom ([H])	89.3
C-H	NN=[C]B(O)O + hydrogen atom ([H])	99.6

### NN=CBr

bond	radicals formed	bond dissociation enthalpy (kcal/mol)
N-N	amino radical ([NH2]) + [N]=CBr	66.6
C-Br	[CH]=NN + bromine atom ([Br])	76.5
N-H	[NH]N=CBr + hydrogen atom ([H])	93.5
C-H	NN=[C]Br + hydrogen atom ([H])	105.9

### NN=CC(=O)O

bond	radicals formed	bond dissociation enthalpy (kcal/mol)
N-N	amino radical ([NH2]) + [N]=CC(=O)O	69.7
C-C	[CH]=NN + O=[C]O	97.5
C-O	NN=C[C]=O + hydroxyl radical ([OH])	109.9
N-H	[NH]N=CC(=O)O + hydrogen atom ([H])	94.8
C-H	NN=[C]C(=O)O + hydrogen atom ([H])	107.9
O-H	NN=CC([O])=O + hydrogen atom ([H])	112.4

### NN=CC(N)=O

bond	radicals formed	bond dissociation enthalpy (kcal/mol)
N-N	amino radical ([NH2]) + [N]=CC(N)=O	65.3
C-C	[CH]=NN + N[C]=O	92.7
C-N	NN=C[C]=O + amino radical ([NH2])	99.9
N-H	[NH]N=CC(N)=O + hydrogen atom ([H])	91.7
C-H	NN=[C]C(N)=O + hydrogen atom ([H])	106.0
N-H	[NH]C(=O)C=NN + hydrogen atom ([H])	114.6

### NN=CC1CCC1

bond	radicals formed	bond dissociation enthalpy (kcal/mol)
N-N	amino radical ([NH2]) + [N]=CC1CCC1	61.7
C-C	[CH]=NN + [CH]1CCC1	94.2
N-H	[NH]N=CC1CCC1 + hydrogen atom ([H])	89.2
C-H	NN=[C]C1CCC1 + hydrogen atom ([H])	100.3
C-H	NN=C[C]1CCC1 + hydrogen atom ([H])	83.6
C-H	NN=CC1[CH]CC1 + hydrogen atom ([H])	100.6
C-H	NN=CC1C[CH]C1 + hydrogen atom ([H])	100.4

### NN=CCC(=O)O

bond	radicals formed	bond dissociation enthalpy (kcal/mol)
N-N	amino radical ([NH2]) + [N]=CCC(=O)O	63.3
C-C	[CH]=NN + [CH2]C(=O)O	89.2
C-C	[CH2]C=NN + O=[C]O	75.9
C-O	NN=CC[C]=O + hydroxyl radical ([OH])	109.6
N-H	[NH]N=CCC(=O)O + hydrogen atom ([H])	90.2
C-H	NN=[C]CC(=O)O + hydrogen atom ([H])	102.7
C-H	NN=C[CH]C(=O)O + hydrogen atom ([H])	81.2
O-H	NN=CCC([O])=O + hydrogen atom ([H])	110.2